**Enthalpies of isomers, computed (gas phase, 298.15 K)**

**C14H21N3O (±3 kJ/mol)**

isomer,enthalpy above the lowest of these (kJ/mol)
CC(=O)NCN(c1ccc(C)nc1)C1CCCC1,0
NNc1ccccc1NC(=O)C1CCCCCC1,58
c1cnnc(OC[C@H]2CC[C@@H]3CCN[C@@H]3CC2)c1,151
c1c2c(nn1C[C@]13CCCC[C@@H]1CCNC3)OC2,298

**C6H4N2O3 (±2 kJ/mol)**

isomer,enthalpy above the lowest of these (kJ/mol)
O=Cc1ccc(C(=O)O)nn1,0
COC(=O)c1nc(C#N)co1,10
COC(=O)c1coc(C#N)n1,13

**C6H7FO (±0.8 kJ/mol)**

isomer,enthalpy above the lowest of these (kJ/mol)
O/C=C/C=C/C=C\F,0
O/C=C/C=C/C=C/F,3
O/C=C/C=C\C=C/F,5
O/C=C/C=C\C=C\F,7